Bonds broken and formed, calculated (isolated molecules, 298.15 K, bond dissociation enthalpies in kcal/mol, ±0.6 kcal/mol)

CC(=O)c1nc2ccc([N+](=O)[O-])cc2[nH]1 + N -> NC(=O)c1nc2ccc([N+](=O)[O-])cc2[nH]1 + C: ΔH -13.1 kcal/mol
  broken: C-C in CC(=O)c1nc2ccc([N+](=O)[O-])cc2[nH]1 91.9, N-H in N 107.2
  formed: C-N in NC(=O)c1nc2ccc([N+](=O)[O-])cc2[nH]1 107.5, C-H in C 104.7

CC(=O)c1nc2ccccc2[nH]1 + S -> CS + O=Cc1nc2ccccc2[nH]1: ΔH 13.0 kcal/mol
  broken: C-C in CC(=O)c1nc2ccccc2[nH]1 91.1, S-H in S 90.9
  formed: C-S in CS 74.4, C-H in O=Cc1nc2ccccc2[nH]1 94.6